Geometry (computed, isolated molecules, Å, at the energy minimum):

CC(C)[C@H](N)[C@H](C)[C@H]1[C@H](C(N)=O)[C@H](SCF)CCO[C@@H]1[Si](C)(C)C, C17H35FN2O2SSi:

59
C17H35FN2O2SSi
C -1.042 -2.216 -1.975
C -2.343 -1.566 -1.518
C -3.383 -1.661 -2.631
C -2.203 -0.105 -1.044
N -1.772 0.837 -2.077
C -1.378 0.080 0.251
C -1.974 1.246 1.046
C 0.163 0.210 0.073
C 0.567 1.639 -0.420
C 1.093 1.578 -1.861
N 1.235 2.772 -2.473
O 1.354 0.532 -2.441
C 1.551 2.372 0.515
S 1.575 4.191 0.371
C -0.050 4.604 0.969
F -1.023 4.519 -0.019
C 2.984 1.878 0.358
C 2.987 0.362 0.493
O 2.212 -0.006 1.617
C 0.794 -0.277 1.398
Si 0.817 -2.150 1.781
C -0.827 -3.054 1.751
C 1.999 -2.960 0.579
C 1.476 -2.291 3.523
H -0.553 -1.632 -2.757
H -1.243 -3.207 -2.383
H -0.332 -2.335 -1.161
H -2.726 -2.129 -0.660
H -4.321 -1.183 -2.343
H -3.023 -1.182 -3.543
H -3.594 -2.702 -2.871
H -3.220 0.202 -0.774
H -0.966 0.475 -2.573
H -2.505 0.963 -2.762
H -1.543 -0.825 0.840
H -2.950 0.964 1.443
H -1.349 1.534 1.893
H -2.119 2.120 0.412
H 0.474 -0.464 -0.722
H -0.336 2.240 -0.484
H 1.576 2.779 -3.417
H 1.039 3.634 -1.996
H 1.239 2.180 1.541
H -0.022 5.634 1.318
H -0.339 3.931 1.775
H 3.392 2.172 -0.613
H 3.606 2.325 1.134
H 3.998 -0.001 0.676
H 2.620 -0.112 -0.418
H 0.296 0.244 2.224
H -1.259 -3.142 0.755
H -1.564 -2.578 2.401
H -0.666 -4.065 2.131
H 2.018 -4.039 0.742
H 3.010 -2.582 0.728
H 1.726 -2.788 -0.463
H 0.781 -1.849 4.239
H 1.613 -3.338 3.801
H 2.432 -1.779 3.618

Rotational constants (GHz): 0.248, 0.179, 0.138

CC(C)[C@H](N)[C@H](C)[C@H]1[C@@H](C(N)=O)[C@@H](SCF)CCO[C@H]1[Si](C)(C)C, C17H35FN2O2SSi:

59
C17H35FN2O2SSi
C 1.659 -1.848 -3.179
C 1.400 -0.345 -3.204
C 2.381 0.344 -4.145
C 1.468 0.291 -1.800
N 2.822 0.138 -1.273
C 0.351 -0.238 -0.864
C -1.030 -0.104 -1.502
C 0.458 0.261 0.598
C 0.199 1.759 0.963
C 0.977 2.702 0.052
N 0.278 3.502 -0.788
O 2.196 2.745 0.120
C -1.198 2.280 1.389
S -2.533 2.268 0.134
C -3.412 3.729 0.654
F -4.148 3.526 1.812
C -1.668 1.647 2.702
C -2.294 0.267 2.539
O -1.705 -0.499 1.507
C -0.276 -0.646 1.594
Si 0.014 -2.527 1.539
C -0.586 -3.149 3.196
C -0.994 -3.344 0.196
C 1.836 -2.909 1.346
H 0.918 -2.390 -2.590
H 2.648 -2.058 -2.769
H 1.633 -2.254 -4.190
H 0.396 -0.176 -3.598
H 2.194 1.418 -4.187
H 2.287 -0.055 -5.155
H 3.404 0.197 -3.803
H 1.319 1.361 -1.955
H 3.017 0.860 -0.591
H 2.943 -0.760 -0.823
H 0.556 -1.309 -0.770
H -1.181 0.899 -1.906
H -1.820 -0.309 -0.785
H -1.141 -0.804 -2.329
H 1.516 0.131 0.848
H 0.756 1.869 1.899
H 0.812 4.057 -1.435
H -0.702 3.341 -0.955
H -1.039 3.344 1.582
H -2.724 4.551 0.845
H -4.105 3.984 -0.145
H -2.409 2.295 3.170
H -0.810 1.607 3.376
H -2.245 -0.272 3.492
H -3.340 0.363 2.255
H 0.047 -0.344 2.602
H -0.004 -2.729 4.018
H -0.512 -4.236 3.257
H -1.632 -2.878 3.350
H -1.071 -4.415 0.392
H -0.564 -3.218 -0.798
H -2.002 -2.929 0.184
H 2.018 -3.975 1.493
H 2.437 -2.368 2.080
H 2.204 -2.650 0.353

Rotational constants (GHz): 0.236, 0.178, 0.126

CC(C)[C@H](N)[C@H](C)[C@@H]1[C@H](C(N)=O)[C@H](SCF)CCO[C@@H]1[Si](C)(C)C, C17H35FN2O2SSi:

59
C17H35FN2O2SSi
C -4.108 -1.050 -0.562
C -3.466 0.301 -0.862
C -4.181 0.984 -2.022
C -1.961 0.183 -1.149
N -1.767 -0.661 -2.331
C -1.134 -0.289 0.070
C -1.527 0.414 1.364
C 0.388 -0.213 -0.259
C 0.970 -1.656 -0.370
C 0.436 -2.658 0.655
N 0.492 -2.305 1.957
O -0.034 -3.725 0.286
C 2.501 -1.712 -0.515
S 3.120 -3.268 -1.262
C 1.842 -3.744 -2.405
F 1.653 -2.806 -3.414
C 3.301 -1.608 0.789
C 3.206 -0.280 1.523
O 1.872 0.180 1.717
C 1.309 0.749 0.509
Si 0.951 2.584 0.935
C 2.653 3.363 0.864
C -0.123 3.418 -0.348
C 0.319 2.852 2.673
H -3.627 -1.564 0.271
H -5.160 -0.919 -0.308
H -4.063 -1.700 -1.436
H -3.581 0.938 0.018
H -3.757 1.971 -2.217
H -5.240 1.110 -1.799
H -4.082 0.391 -2.929
H -1.611 1.183 -1.424
H -0.845 -0.549 -2.728
H -1.865 -1.640 -2.088
H -1.389 -1.344 0.196
H -2.486 0.046 1.727
H -1.631 1.489 1.220
H -0.792 0.250 2.149
H 0.458 0.175 -1.281
H 0.547 -2.030 -1.300
H 0.112 -2.942 2.633
H 0.869 -1.409 2.228
H 2.796 -0.913 -1.198
H 0.894 -3.896 -1.896
H 2.186 -4.673 -2.856
H 4.358 -1.775 0.561
H 2.991 -2.420 1.446
H 3.639 -0.386 2.518
H 3.771 0.493 0.993
H 2.156 0.887 -0.176
H 3.327 2.896 1.585
H 2.598 4.425 1.108
H 3.103 3.272 -0.126
H -0.080 4.499 -0.205
H 0.232 3.209 -1.360
H -1.169 3.119 -0.292
H 0.794 2.145 3.353
H -0.759 2.752 2.775
H 0.595 3.858 2.994

Rotational constants (GHz): 0.222, 0.179, 0.126